Calculated positions (Å), relaxed molecules. Atoms in no particular order

atom	x (Å)	y (Å)	z (Å)
C1	3.11	0.41	-0.10
F2	-3.81	-1.99	2.21
H3	-0.70	1.21	-1.86
H4	4.75	1.36	-1.00
N5	1.07	0.88	-1.12
C6	-1.57	-1.49	1.74
C7	-2.92	-1.36	1.44
H8	-1.27	-2.09	2.58
H9	3.24	2.31	-1.06
O10	3.74	-0.15	0.75
H11	-2.77	0.64	-1.25
H12	-4.43	-0.53	0.18
H13	0.40	-0.93	1.17
C14	-1.06	-0.06	-0.15
C15	3.68	1.32	-1.15
C16	-2.43	0.04	-0.41
H17	3.43	0.95	-2.14
C18	-0.64	-0.84	0.94
C19	-0.19	0.69	-1.06
C20	-3.37	-0.60	0.38
O21	1.75	0.20	-0.09

Bonds of each atom but hydrogen, with their lengths:
C1: O10 1.20, C15 1.50, O21 1.38
F2: C7 1.33
N5: C19 1.28, O21 1.41
C6: C7 1.39, H8 1.07, C18 1.39
C7: F2 1.33, C6 1.39, C20 1.38
O10: C1 1.20
C14: C16 1.40, C18 1.40, C19 1.47
C15: C1 1.50, H4 1.08, H9 1.09, H17 1.09
C16: H11 1.09, C14 1.40, C20 1.38
C18: C6 1.39, H13 1.07, C14 1.40
C19: H3 1.08, N5 1.28, C14 1.47
C20: C7 1.38, H12 1.08, C16 1.38
O21: C1 1.38, N5 1.41

Double bonds: C1=O10, N5=C19
Aromatic bonds: C6:C7, C6:C18, C7:C20, C14:C16, C14:C18, C16:C20

SMILES: CC(=O)O/N=C\c1ccc(F)cc1

Atoms in the order of the SMILES: C15, C1, O10, O21, N5, C19, C14, C16, C20, C7, F2, C6, C18

atom	x (Å)	y (Å)	z (Å)
H1	-0.46	-4.04	-1.25
C2	1.94	2.24	-0.27
C3	1.57	1.84	1.01
H4	-0.78	-1.81	1.73
H5	-1.85	-3.18	1.42
H6	-3.30	-1.79	-0.19
H7	-0.88	1.44	-1.95
C8	-0.97	-2.65	1.06
Si9	-2.28	0.35	0.45
C10	-1.33	-3.39	-1.30
C11	-0.21	1.55	-1.11
H12	-3.36	1.25	0.00
H13	-0.12	-3.32	1.13
C14	-0.62	1.14	0.17
H15	-2.55	-1.00	-1.55
C16	-1.18	-2.19	-0.38
O17	3.15	2.77	-0.59
H18	1.36	2.40	-2.32
C19	1.05	2.09	-1.33
H20	-2.43	0.14	1.91
H21	4.33	1.97	0.92
H22	3.69	3.60	1.24
H23	2.24	1.95	1.85
H24	-2.20	-3.99	-1.01
C25	0.30	1.30	1.21
H26	4.97	3.36	0.02
H27	-1.47	-3.08	-2.34
C28	-2.40	-1.26	-0.50
H29	0.03	1.00	2.22
H30	-0.30	-1.63	-0.69
C31	4.08	2.93	0.47

Bonds of each atom but hydrogen, with their lengths:
C2: C3 1.39, O17 1.36, C19 1.39
C3: C2 1.39, H23 1.08, C25 1.39
C8: H4 1.09, H5 1.09, H13 1.08, C16 1.53
Si9: H12 1.48, C14 1.86, H20 1.48, C28 1.87
C10: H1 1.09, C16 1.52, H24 1.10, H27 1.09
C11: H7 1.08, C14 1.41, C19 1.39
C14: Si9 1.86, C11 1.41, C25 1.40
C16: C8 1.53, C10 1.52, C28 1.54, H30 1.09
O17: C2 1.36, C31 1.42
C19: C2 1.39, C11 1.39, H18 1.08
C25: C3 1.39, C14 1.40, H29 1.09
C28: H6 1.09, Si9 1.87, H15 1.09, C16 1.54
C31: O17 1.42, H21 1.09, H22 1.09, H26 1.09

Aromatic bonds: C2:C3, C2:C19, C3:C25, C11:C14, C11:C19, C14:C25

SMILES: COc1ccc([SiH2]CC(C)C)cc1

Atoms in the order of the SMILES: C31, O17, C2, C19, C11, C14, Si9, C28, C16, C8, C10, C25, C3

atom	x (Å)	y (Å)	z (Å)
C1	-0.33	-1.18	-1.85
H2	0.62	3.29	2.33
H3	-2.01	-1.93	1.06
C4	-0.51	1.75	1.38
C5	-0.59	0.39	1.08
C6	1.57	1.37	2.54
H7	-1.30	2.40	1.04
N8	-2.65	-1.72	-0.98
H9	0.36	-1.53	1.27
C10	1.29	0.35	-3.31
C11	-1.85	-1.36	0.15
O12	-1.68	0.00	0.36
H13	2.05	-0.25	-3.80
H14	1.78	1.09	-2.68
C15	0.40	-0.48	1.51
H16	2.25	-0.66	2.57
C17	0.56	2.23	2.11
H18	-2.83	-0.87	-1.52
H19	0.73	0.88	-4.08
C20	1.48	0.02	2.24
H21	2.40	1.75	3.11
C22	0.40	-0.49	-2.52
H23	-0.95	-3.04	-0.98
C24	-1.19	-1.99	-1.02

Bonds of each atom but hydrogen, with their lengths:
C1: C22 1.21, C24 1.44
C4: C5 1.39, H7 1.08, C17 1.38
C5: C4 1.39, O12 1.36, C15 1.39
C6: C17 1.39, C20 1.39, H21 1.08
N8: C11 1.43, H18 1.02, C24 1.49
C10: H13 1.09, H14 1.09, H19 1.09, C22 1.46
C11: H3 1.09, N8 1.43, O12 1.39, C24 1.48
O12: C5 1.36, C11 1.39
C15: C5 1.39, H9 1.08, C20 1.40
C17: H2 1.08, C4 1.38, C6 1.39
C20: C6 1.39, C15 1.40, H16 1.08
C22: C1 1.21, C10 1.46
C24: C1 1.44, N8 1.49, C11 1.48, H23 1.08

Triple bond: C1#C22
Aromatic bonds: C4:C5, C4:C17, C5:C15, C6:C17, C6:C20, C15:C20

SMILES: CC#C[C@@H]1N[C@@H]1Oc1ccccc1

Atoms in the order of the SMILES: C10, C22, C1, C24, N8, C11, O12, C5, C4, C17, C6, C20, C15

atom	x (Å)	y (Å)	z (Å)
C1	0.22	0.77	0.55
H2	1.29	0.61	0.55
H3	-1.70	-0.22	0.45
H4	-1.07	-2.19	-0.62
O5	1.58	-3.09	-1.09
C6	-0.22	1.97	0.98
H7	0.50	2.71	1.31
H8	1.65	0.01	-1.44
C9	-0.65	-0.32	0.16
H10	0.95	-3.72	-0.74
C11	-0.29	-1.46	-0.47
N12	-1.53	2.36	1.11
O13	2.03	-0.86	-1.45
H14	-2.21	1.88	0.55
H15	-1.69	3.35	1.16
B16	1.14	-1.80	-1.01

Bonds of each atom but hydrogen, with their lengths:
C1: H2 1.08, C6 1.35, C9 1.45
O5: H10 0.96, B16 1.37
C6: C1 1.35, H7 1.08, N12 1.37
C9: C1 1.45, H3 1.09, C11 1.35
C11: H4 1.08, C9 1.35, B16 1.57
N12: C6 1.37, H14 1.00, H15 1.00
O13: H8 0.95, B16 1.37
B16: O5 1.37, C11 1.57, O13 1.37

Double bonds: C1=C6, C9=C11

SMILES: N/C=C\C=C/B(O)O

Atoms in the order of the SMILES: N12, C6, C1, C9, C11, B16, O5, O13

atom	x (Å)	y (Å)	z (Å)
C1	-1.53	0.32	-1.45
H2	2.34	-0.88	3.46
C3	2.39	-0.18	2.63
H4	-2.40	2.06	-0.55
C5	-2.42	0.36	-2.46
C6	1.92	-0.81	1.36
H7	-2.40	-0.37	-3.25
C8	0.47	-1.03	-0.59
H9	1.07	-1.90	-0.85
H10	-0.66	1.92	-0.31
H11	-3.18	1.13	-2.51
H12	-0.62	-1.41	-2.31
C13	0.88	-0.37	0.63
H14	3.43	0.14	2.54
H15	0.34	0.50	0.97
H16	2.46	-1.69	1.02
C17	-0.53	-0.74	-1.46
C18	-1.59	1.36	-0.36
H19	-1.75	0.89	0.61
H20	1.78	0.69	2.88

Bonds of each atom but hydrogen, with their lengths:
C1: C5 1.35, C17 1.46, C18 1.51
C3: H2 1.09, C6 1.49, H14 1.09, H20 1.09
C5: C1 1.35, H7 1.08, H11 1.08
C6: C3 1.49, C13 1.34, H16 1.09
C8: H9 1.09, C13 1.45, C17 1.36
C13: C6 1.34, C8 1.45, H15 1.08
C17: C1 1.46, C8 1.36, H12 1.09
C18: C1 1.51, H4 1.09, H10 1.09, H19 1.09

Double bonds: C1=C5, C6=C13, C8=C17

SMILES: C=C(C)/C=C\C=C\C

Atoms in the order of the SMILES: C5, C1, C18, C17, C8, C13, C6, C3

atom	x (Å)	y (Å)	z (Å)
N1	-0.60	2.27	-0.20
C2	-0.55	1.30	0.89
H3	-1.33	3.85	1.02
C4	0.72	2.86	-0.40
C5	-1.15	-0.48	-1.33
H6	0.67	3.56	-1.23
H7	-2.56	2.85	0.21
H8	-1.57	0.95	1.09
H9	-0.16	1.73	1.81
C10	0.57	-3.08	-0.36
O11	1.33	-0.11	1.26
C12	0.60	-3.15	1.16
H13	-0.89	-0.04	-2.29
H14	1.07	3.39	0.49
H15	-1.60	-1.46	-1.50
H16	-0.43	-3.36	-0.71
H17	1.27	-3.81	-0.77
H18	-0.16	-2.49	1.58
H19	-1.61	4.01	-0.72
N20	0.03	-0.65	-0.50
H21	0.37	-4.16	1.48
H22	0.95	-1.73	-2.00
C23	-1.57	3.30	0.10
H24	1.94	-1.87	1.65
H25	-1.88	0.15	-0.85
O26	1.87	-2.83	1.68
C27	0.95	-1.71	-0.91
H28	1.94	-1.44	-0.57
C29	0.34	0.11	0.56
H30	1.44	2.08	-0.65

Bonds of each atom but hydrogen, with their lengths:
N1: C2 1.46, C4 1.46, C23 1.45
C2: N1 1.46, H8 1.10, H9 1.09, C29 1.52
C4: N1 1.46, H6 1.09, H14 1.09, H30 1.09
C5: H13 1.09, H15 1.09, N20 1.45, H25 1.08
C10: C12 1.52, H16 1.10, H17 1.09, C27 1.52
O11: C29 1.23
C12: C10 1.52, H18 1.09, H21 1.08, O26 1.41
N20: C5 1.45, C27 1.46, C29 1.34
C23: N1 1.45, H3 1.10, H7 1.09, H19 1.09
O26: C12 1.41, H24 0.96
C27: C10 1.52, N20 1.46, H22 1.09, H28 1.08
C29: C2 1.52, O11 1.23, N20 1.34

Double bond: O11=C29

SMILES: CN(C)CC(=O)N(C)CCCO

Atoms in the order of the SMILES: C23, N1, C4, C2, C29, O11, N20, C5, C27, C10, C12, O26